Enthalpies of isomers (computed, gas phase, 298.15 K)

C7H12N2O3 (±0.01 eV)

| isomer | ΔH relative to the lowest isomer listed (eV) |
| --- | --- |
| COCCC(=O)/N=C/NC(C)=O | 0.068 |
| COCCC(=O)/N=C\NC(C)=O | 0.000 |

C10H8N4O3S (±0.012 eV)

| isomer | ΔH relative to the lowest isomer listed (eV) |
| --- | --- |
| O=S(=O)(/C(=N\O)c1ccccc1)c1ncncn1 | 0.036 |
| O=S(=O)(/C(=N/O)c1ccccc1)c1ncncn1 | 0.000 |

C13H20O2S (±0.011 eV)

| isomer | ΔH relative to the lowest isomer listed (eV) |
| --- | --- |
| CC(=O)[C@]12CCS[C@@H]3CCCOC[C@]31CC2 | 0.972 |
| CC(=O)[C@]12CCS[C@H]3CCCOC[C@]31CC2 | 0.457 |
| CC(=O)[C@]12CCS[C@@H]3CCCOC[C@@]31CC2 | 0.023 |
| CC(=O)[C@]12CCS[C@H]3CCCOC[C@@]31CC2 | 0.000 |

C13H13NO (±0.011 eV)

| isomer | ΔH relative to the lowest isomer listed (eV) |
| --- | --- |
| NC(=O)[C@@H]1C=C[C@@H](c2ccccc2)C=C1 | 0.023 |
| NC(=O)[C@@H]1C=C[C@H](c2ccccc2)C=C1 | 0.000 |

C9H16O2 (±0.009 eV)

| isomer | ΔH relative to the lowest isomer listed (eV) |
| --- | --- |
| CC[C@H]1CCC[C@H](C(=O)O)C1 | 0.025 |
| CC[C@H]1CCC[C@@H](C(=O)O)C1 | 0.000 |

C15H21NO (±0.012 eV)

| isomer | ΔH relative to the lowest isomer listed (eV) |
| --- | --- |
| c1ccc2c(c1)CC[C@H]2OC[C@H]1CCCCN1 | 0.006 |
| c1ccc2c(c1)CC[C@H]2OC[C@@H]1CCCCN1 | 0.000 |

C9H16O2S (±0.02 eV)

| isomer | ΔH relative to the lowest isomer listed (eV) |
| --- | --- |
| CC(C)(C)CC=C=CS(C)(=O)=O | 2.468 |
| C1CC[C@H]2COCS[C@@H]2COC1 | 1.752 |
| C[C@H]1CCC[C@H](S)[C@@H](C(=O)O)C1 | 0.000 |

C14H16O (±0.011 eV)

| isomer | ΔH relative to the lowest isomer listed (eV) |
| --- | --- |
| C=CC(=C)CO/C=C/c1ccc(C)cc1 | 0.011 |
| C=CC(=C)CO/C=C\c1ccc(C)cc1 | 0.000 |